# Effects of one substituent (calculated, gas phase, 298.15 K, machine-learned potential, ±0.5 kcal/mol)

## Bond dissociation enthalpy

substituent: molecule, product, bond dissociation enthalpy (kcal/mol)
carbamoyl: NCCc1cccc(C(N)=O)c1, NCCc1[c]c(C(N)=O)ccc1 + [H], 111.0
propargyl: C#CCc1cccc(CCN)c1, C#CCc1[c]c(CCN)ccc1 + [H], 112.1
4-aminophenyl: NCCc1cccc(-c2ccc(N)cc2)c1, NCCc1[c]c(-c2ccc(N)cc2)ccc1 + [H], 112.2
isopropyl: CC(C)c1cccc(CCN)c1, CC(C)c1[c]c(CCN)ccc1 + [H], 112.2
4-fluorophenyl: NCCc1cccc(-c2ccc(F)cc2)c1, NCCc1[c]c(-c2ccc(F)cc2)ccc1 + [H], 112.3
H: NCCc1ccccc1, NCCc1[c]cccc1 + [H], 112.4
aminomethyl: NCCc1cccc(CN)c1, NCCc1[c]c(CN)ccc1 + [H], 112.6
dimethoxyphosphoryl: COP(=O)(OC)c1cccc(CCN)c1, COP(=O)(OC)c1[c]c(CCN)ccc1 + [H], 112.9
mercapto: NCCc1cccc(S)c1, NCCc1[c]c(S)ccc1 + [H], 113.1
formyl: NCCc1cccc(C=O)c1, NCCc1[c]c(C=O)ccc1 + [H], 113.3
methoxycarbonyl: COC(=O)c1cccc(CCN)c1, COC(=O)c1[c]c(CCN)ccc1 + [H], 113.5
bromo: NCCc1cccc(Br)c1, NCCc1[c]c(Br)ccc1 + [H], 113.8
chloro: NCCc1cccc(Cl)c1, NCCc1[c]c(Cl)ccc1 + [H], 114.2
nitro: NCCc1cccc([N+](=O)[O-])c1, NCCc1[c]c([N+](=O)[O-])ccc1 + [H], 115.2

## Deprotonation enthalpy

substituent: molecule, product, deprotonation enthalpy (kcal/mol)
cyano: CC(=O)C(N)C(=O)OCC#N, CC(=O)[C-](N)C(=O)OCC#N, 332.3
methylsulfonyl: CC(=O)C(N)C(=O)OCS(C)(=O)=O, CC(=O)[C-](N)C(=O)OCS(C)(=O)=O, 334.2
hydroxymethyl: CC(=O)C(N)C(=O)OCCO, CC(=O)[C-](N)C(=O)OCCO, 335.0
fluoro: CC(=O)C(N)C(=O)OCF, CC(=O)[C-](N)C(=O)OCF, 335.3
acetyl: CC(=O)COC(=O)C(N)C(C)=O, CC(=O)COC(=O)[C-](N)C(C)=O, 336.1
hydroxy: CC(=O)C(N)C(=O)OCO, CC(=O)[C-](N)C(=O)OCO, 336.4
acetoxy: CC(=O)OCOC(=O)C(N)C(C)=O, CC(=O)OCOC(=O)[C-](N)C(C)=O, 336.9
methoxycarbonyl: COC(=O)COC(=O)C(N)C(C)=O, COC(=O)COC(=O)[C-](N)C(C)=O, 339.8
phenyl: CC(=O)C(N)C(=O)OCc1ccccc1, CC(=O)[C-](N)C(=O)OCc1ccccc1, 340.2
ethynyl: C#CCOC(=O)C(N)C(C)=O, C#CCOC(=O)[C-](N)C(C)=O, 340.6
methoxy: COCOC(=O)C(N)C(C)=O, COCOC(=O)[C-](N)C(C)=O, 340.6
aminomethyl: CC(=O)C(N)C(=O)OCCN, CC(=O)[C-](N)C(=O)OCCN, 340.7
benzyl: CC(=O)C(N)C(=O)OCCc1ccccc1, CC(=O)[C-](N)C(=O)OCCc1ccccc1, 341.5
vinyl: C=CCOC(=O)C(N)C(C)=O, C=CCOC(=O)[C-](N)C(C)=O, 341.6
tert-butyl: CC(=O)C(N)C(=O)OCC(C)(C)C, CC(=O)[C-](N)C(=O)OCC(C)(C)C, 342.2
amino: CC(=O)C(N)C(=O)OCN, CC(=O)[C-](N)C(=O)OCN, 342.5
H: COC(=O)C(N)C(C)=O, COC(=O)[C-](N)C(C)=O, 343.0
methyl: CCOC(=O)C(N)C(C)=O, CCOC(=O)[C-](N)C(C)=O, 343.1
ethyl: CCCOC(=O)C(N)C(C)=O, CCCOC(=O)[C-](N)C(C)=O, 343.5
cyclopropyl: CC(=O)C(N)C(=O)OCC1CC1, CC(=O)[C-](N)C(=O)OCC1CC1, 343.6

## Hydration of the carbonyl group with O

substituent: molecule, product, reaction enthalpy (kcal/mol)
carboxymethyl: O=C(O)CCC(=O)C(O)CC(=O)O, O=C(O)CCC(O)(O)C(O)CC(=O)O, -8.6
2-furyl: O=C(O)CC(O)C(=O)Cc1ccco1, O=C(O)CC(O)C(O)(O)Cc1ccco1, -8.0
carboxy: O=C(O)CC(=O)C(O)CC(=O)O, O=C(O)CC(O)C(O)(O)CC(=O)O, -7.6
4-methylphenyl: Cc1ccc(CC(=O)C(O)CC(=O)O)cc1, Cc1ccc(CC(O)(O)C(O)CC(=O)O)cc1, -7.0
H: CC(=O)C(O)CC(=O)O, CC(O)(O)C(O)CC(=O)O, -7.0
isopropyl: CC(C)CC(=O)C(O)CC(=O)O, CC(C)CC(O)(O)C(O)CC(=O)O, -5.7